Heats of reaction, computed (isolated molecules, 298.15 K, from a machine-learned potential, ±0.7 kcal/mol)

reaction,type,heat of reaction (kcal/mol),Gibbs energy of reaction (kcal/mol)
CS(=O)(=O)C(N)C(=O)OCN + C (methane) ⇌ CC(=O)OCN + CS(=O)(=O)CN,exchange of groups with methane,3.7,-0.2
CS(=O)(=O)C(N)C(=O)OCN + ClCl (chlorine) ⇌ CS(=O)(=O)C(N)C(=O)OC(N)Cl + Cl (hydrogen chloride),chlorination of a saturated carbon,-27.0,-26.4
CS(=O)(=O)C(N)C(=O)OCN + ClCl (chlorine) ⇌ CS(=O)(=O)C(N)(Cl)C(=O)OCN + Cl (hydrogen chloride),chlorination of a saturated carbon,-25.9,-24.9
CS(=O)(=O)C(N)C(=O)OCN + C (methane) ⇌ CC(N)S(C)(=O)=O + NCOC=O,exchange of groups with methane,6.9,4.0
CSCN=CCC(=O)O + ClCl (chlorine) ⇌ O=C(O)CC=NCSCCl + Cl (hydrogen chloride),chlorination of a saturated carbon,-28.0,-26.7
CSCN=CCC(=O)O + C (methane) ⇌ CCC=NCSC + O=CO (formic acid),exchange of groups with methane,8.7,6.2
CSCN=CCC(=O)O ⇌ CC=NCSC + O=C=O (carbon dioxide),loss of carbon dioxide,-7.8,-19.0
CSCN=CCC(=O)O + OO (hydrogen peroxide) ⇌ CS(=O)CN=CCC(=O)O + O (water),oxidation of the sulfur atom with hydrogen peroxide,-52.8,-51.4
[SiH3]C1C=CC=CC=C1 + Br (hydrogen bromide) ⇌ [SiH3]C1C=CCC(Br)C=C1,addition of hydrogen bromide to the C=C bond,-8.7,2.1
[SiH3]C1C=CC=CC=C1 + O (water) ⇌ OC1C=CC=CC([SiH3])C1,addition of water to the C=C bond,-3.5,7.7
[SiH3]C1C=CC=CC=C1 + BrBr (bromine) ⇌ [SiH3]C1C=CC(Br)C(Br)C=C1,addition of bromine to the C=C bond,-18.4,-7.0
[SiH3]C1C=CC=CC=C1 + C=C (ethylene) ⇌ [SiH3]C1C=CC2C=CC1CC2,Diels-Alder reaction with ethylene,-28.8,-15.1
CC(=O)NC1COC(C(F)(F)F)C1 + C (methane) ⇌ CC(=O)NC1COC(C)C1 + FC(F)F (fluoroform),exchange of groups with methane,6.3,4.3
CC(=O)NC1COC(C(F)(F)F)C1 + ClCl (chlorine) ⇌ O=C(CCl)NC1COC(C(F)(F)F)C1 + Cl (hydrogen chloride),chlorination of a saturated carbon,-26.8,-25.6
CC(=O)NC1COC(C(F)(F)F)C1 + ClCl (chlorine) ⇌ CC(=O)NC1COC(Cl)(C(F)(F)F)C1 + Cl (hydrogen chloride),chlorination of a saturated carbon,-30.0,-29.3
CC(=O)NC1COC(C(F)(F)F)C1 + O (water) ⇌ CC(=O)O (acetic acid) + NC1COC(C(F)(F)F)C1,hydrolysis of the C(=O)-N bond,5.6,4.2